Acidities (calculated, gas phase, 298.15 K, from a machine-learned potential, ±1.9 kJ/mol):

C=COC(=O)CN(C)C:

ion formed	atom	deprotonation enthalpy (kJ/mol)
C=COC(=O)[CH-]N(C)C	C	1507.9

OCC1CCN=N1:

ion formed	atom	deprotonation enthalpy (kJ/mol)
[O-]CC1CCN=N1	O	1537.0

OOCC(F)F:

ion formed	atom	deprotonation enthalpy (kJ/mol)
[O-]OCC(F)F	O	1499.8

C=CNC(C=C)C=C:

ion formed	atom	deprotonation enthalpy (kJ/mol)
C=C[N-]C(C=C)C=C	N	1528.9

CC(CCl)CC(=O)O:

ion formed	atom	deprotonation enthalpy (kJ/mol)
CC(CCl)CC(=O)[O-]	O	1421.8
CC([CH-]C(=O)O)CCl	C	1503.6

CCC=CS(C)(=O)=O:

ion formed	atom	deprotonation enthalpy (kJ/mol)
[CH2-]S(=O)(=O)C=CCC	C	1534.0